Computed positions (Å), a relaxed molecule. Atoms in the order of the SMILES, hydrogens last

{"atoms": ["C", "C", "C", "O", "C", "C", "N", "O", "H", "H", "H", "H", "H", "H", "H", "H", "H"],
 "positions": [[-0.861, -2.307, 1.129], [-0.957, -0.8, 0.987], [0.164, -0.198, 0.18], [1.008, -0.885, -0.358], [0.188, 1.316, 0.108], [0.539, 1.943, -1.236], [1.55, 1.351, -1.912], [-0.034, 2.946, -1.615], [-1.701, -2.69, 1.704], [0.061, -2.589, 1.633], [-0.86, -2.785, 0.152], [-1.89, -0.5, 0.502], [-0.965, -0.3, 1.96], [0.945, 1.645, 0.826], [-0.762, 1.738, 0.42], [1.834, 0.423, -1.643], [1.744, 1.695, -2.835]]}

Bonds of each atom but hydrogen, with their lengths:
C1: C2 1.517, H9 1.088, H10 1.088, H11 1.088
C2: C1 1.517, C3 1.507, H12 1.093, H13 1.094
C3: C2 1.507, O4 1.214, C5 1.516
O4: C3 1.214
C5: C3 1.516, C6 1.524, H14 1.094, H15 1.085
C6: C5 1.524, N7 1.353, O8 1.216
N7: C6 1.353, H16 1.007, H17 1.004
O8: C6 1.216

Double bonds: C3=O4, C6=O8

SMILES: CCC(=O)CC(N)=O